Distorted molecules, calculated positions (Å), relaxed positions (Å), forces (kcal/mol/Å, ±0.2) and work on the way back, half of force times distance (kcal/mol). Atoms in the order of the SMILES, hydrogens last

## O[C@H](/C=C/Cl)Cc1ccccc1

atom x y z x0 y0 z0 Fx Fy Fz work
O1 0.914 0.530 -1.651 0.927 0.562 -1.661 30.7 52.6 -26.3 1.2
C2 0.477 -0.751 -1.359 0.468 -0.732 -1.324 25.1 19.3 38.9 0.8
C3 0.167 -1.493 -2.589 0.184 -1.484 -2.585 20.7 43.4 -56.6 0.3
C4 0.335 -0.889 -3.828 0.333 -0.954 -3.792 -45.8 -136.5 80.8 5.9
Cl5 -0.034 -1.818 -5.211 -0.013 -1.841 -5.234 -0.5 -2.0 -15.3 0.2
C6 -0.678 -0.526 -0.475 -0.782 -0.664 -0.436 -132.5 -118.6 21.1 15.5
C7 -0.526 0.149 0.839 -0.496 0.067 0.846 68.5 -163.1 -14.0 7.7
C8 0.155 -0.568 1.895 0.159 -0.577 1.897 -6.3 66.1 10.7 -0.3
C9 0.514 0.146 3.033 0.486 0.111 3.059 -1.4 -21.5 26.5 0.7
C10 0.144 1.530 3.231 0.162 1.458 3.187 -6.1 -90.0 -106.4 5.5
C11 -0.444 2.130 2.161 -0.490 2.110 2.149 -23.8 4.3 -26.8 0.7
C12 -0.766 1.385 0.953 -0.815 1.418 0.985 -51.8 183.8 30.1 4.8
H13 1.102 1.087 -0.868 1.059 1.046 -0.841 -8.3 -23.5 -12.4 0.5
H14 1.287 -1.222 -0.770 1.248 -1.271 -0.770 -7.6 -11.2 -6.3 0.4
H15 -0.096 -2.520 -2.456 -0.163 -2.504 -2.477 -7.2 -8.8 -6.6 0.2
H16 0.657 0.027 -3.980 0.679 0.051 -3.961 31.8 95.7 -13.6 1.4
H17 -1.209 -1.731 -0.232 -1.116 -1.682 -0.225 39.7 68.6 -8.9 3.5
H18 -1.613 -0.186 -1.010 -1.568 -0.161 -0.999 32.1 8.5 3.1 0.8
H19 0.428 -1.577 1.831 0.408 -1.627 1.805 3.7 -28.3 -8.2 0.8
H20 1.022 -0.462 3.847 0.990 -0.404 3.866 -14.2 26.3 -22.2 0.8
H21 0.401 2.005 4.048 0.415 1.993 4.092 25.6 53.4 91.6 1.9
H22 -0.750 3.175 2.186 -0.748 3.156 2.240 3.7 -4.8 2.4 0.1
H23 -1.368 1.932 0.169 -1.326 1.927 0.178 23.9 -13.9 18.3 0.6

Sum of the work: 53.9 kcal/mol. Energy above the relaxed shape: 54.7 kcal/mol

## C[S@](=O)/C=C/c1ccc(N)cc1

atom x y z x0 y0 z0 Fx Fy Fz work
C1 -2.603 -3.552 -0.058 -2.617 -3.634 -0.100 19.8 -62.3 -50.8 3.5
S2 -1.626 -3.281 1.417 -1.549 -3.222 1.290 16.8 67.8 -9.0 3.2
O3 -2.486 -2.427 2.305 -2.389 -2.494 2.267 8.2 -20.8 -7.8 1.2
C4 -0.467 -2.022 0.612 -0.567 -2.025 0.431 -7.8 -43.4 -51.4 5.1
C5 -0.584 -0.714 0.806 -0.583 -0.755 0.848 -18.6 -3.4 52.4 1.2
C6 0.300 0.364 0.247 0.199 0.356 0.312 -178.7 -6.0 177.1 14.8
C7 0.054 1.587 0.907 0.020 1.632 0.851 77.9 83.9 -83.9 2.9
C8 0.808 2.790 0.375 0.737 2.724 0.385 -55.4 -34.5 78.3 3.5
C9 1.729 2.663 -0.592 1.667 2.569 -0.643 11.9 -111.0 -99.7 7.4
N10 2.399 3.636 -1.345 2.351 3.667 -1.158 -190.6 138.3 143.2 20.1
C11 1.837 1.351 -1.205 1.852 1.296 -1.192 -33.8 -53.0 49.1 1.5
C12 1.081 0.082 -0.685 1.132 0.213 -0.722 173.4 164.3 -143.1 17.8
H13 -2.036 -4.101 -0.991 -2.012 -4.017 -0.920 -18.0 36.4 54.7 3.3
H14 -3.111 -2.661 -0.440 -3.151 -2.733 -0.392 -0.1 -6.1 11.5 0.5
H15 -3.225 -4.397 0.300 -3.308 -4.399 0.246 -10.9 20.1 -8.9 0.7
H16 0.023 -2.430 -0.334 0.061 -2.416 -0.360 -3.6 6.6 37.5 -0.5
H17 -1.339 -0.477 1.625 -1.254 -0.529 1.672 24.8 1.7 -23.2 0.5
H18 -0.734 1.802 1.571 -0.694 1.769 1.653 -14.1 -8.3 18.7 0.6
H19 0.727 3.776 0.836 0.575 3.703 0.819 -11.4 -6.5 2.8 1.1
H20 2.389 4.455 -0.555 2.438 4.443 -0.523 21.6 -41.6 -73.2 -0.4
H21 3.212 3.352 -1.560 3.227 3.448 -1.601 178.3 -49.8 -42.0 -0.2
H22 2.532 1.218 -2.016 2.565 1.162 -1.996 2.6 -0.5 -4.8 0.0
H23 1.428 -0.756 -1.114 1.303 -0.759 -1.166 7.8 -72.0 -27.4 0.3

Sum of the work: 88.1 kcal/mol. Energy above the relaxed shape: 93.5 kcal/mol

## C[S@](=O)[C@@H](O)C(=O)C[N+](=O)[O-]

atom x y z x0 y0 z0 Fx Fy Fz work
C1 0.648 2.097 -0.553 0.544 1.987 -0.557 -86.2 -194.8 90.4 15.0
S2 1.658 0.595 -0.931 1.664 0.658 -1.012 5.3 23.5 -85.7 4.2
O3 1.090 0.008 -2.237 1.065 -0.052 -2.171 11.5 14.0 49.1 1.1
C4 1.378 -0.505 0.469 1.395 -0.424 0.491 -63.1 29.2 44.7 1.1
O5 1.960 0.114 1.500 2.044 0.150 1.567 17.9 49.8 104.6 5.2
C6 -0.082 -0.647 0.824 -0.080 -0.576 0.760 -54.5 10.4 23.8 -0.4
O7 -0.598 -0.146 1.891 -0.558 -0.065 1.747 49.0 -51.5 -105.5 6.5
C8 -0.824 -1.412 -0.361 -0.893 -1.321 -0.268 -79.5 39.4 60.5 7.3
N9 -2.385 -1.146 -0.067 -2.331 -1.008 -0.071 71.8 197.8 -88.9 15.8
O10 -3.100 -1.851 0.476 -3.043 -1.879 0.397 -52.1 -56.7 38.7 -2.2
O11 -2.664 0.219 -0.503 -2.684 0.115 -0.388 15.0 -124.1 39.0 8.5
H12 0.609 2.737 -1.242 0.708 2.777 -1.286 20.9 117.4 -129.9 6.2
H13 0.871 2.413 0.414 0.808 2.343 0.438 5.2 16.3 33.4 -0.3
H14 -0.480 1.626 -0.657 -0.488 1.645 -0.600 55.3 27.0 19.2 0.6
H15 1.881 -1.398 0.229 1.854 -1.368 0.188 7.8 -31.3 -14.3 -0.3
H16 1.325 0.399 2.322 1.347 0.413 2.187 34.2 -31.3 -78.7 5.5
H17 -0.716 -1.009 -1.375 -0.597 -1.002 -1.271 17.2 -6.8 8.7 1.5
H18 -0.871 -2.451 -0.158 -0.759 -2.393 -0.152 24.3 -28.4 -8.9 0.5

Sum of the work: 75.7 kcal/mol. Energy above the relaxed shape: 83.7 kcal/mol